**Computed enthalpies of isomers (isolated molecules, 298.15 K)**

C15H13FO (±1.1 kJ/mol):

isomer: enthalpy above the lowest of these (kJ/mol)
COc1ccc(-c2cccc(/C=C/F)c2)cc1: 3
COc1ccc(-c2cccc(/C=C\F)c2)cc1: 0

C11H18N2O2S (±1.1 kJ/mol):

CC(=O)O[C@H]1NCN[C@H]1/C=C\[C@H]1CCCS1: 9
CC(=O)O[C@H]1NCN[C@H]1/C=C\[C@@H]1CCCS1: 3
CC(=O)O[C@H]1NCN[C@H]1/C=C/[C@@H]1CCCS1: 0
CC(=O)O[C@H]1NCN[C@H]1/C=C/[C@H]1CCCS1: 0

C7H9F3 (±0.8 kJ/mol):

FC(F)[C@H]1CCC=C[C@H]1F: 1
FC(F)[C@H]1CCC=C[C@@H]1F: 0

C8H14F2O (±0.9 kJ/mol):

CC(C)(C)CO/C=C\C(F)F: 10
CC(C)(C)CO/C=C/C(F)F: 0

C13H20ClN5O2S2 (±1.4 kJ/mol):

CC(=O)N([C@H](N)S)[C@]1(C(=O)n2c(Cl)cnc2N(C)C)CCSC1: 3
CC(=O)N([C@H](N)S)[C@@]1(C(=O)n2c(Cl)cnc2N(C)C)CCSC1: 0

C11H19P (±0.9 kJ/mol):

CP(C)[C@H]1C=CCC[C@H]1C1CC1: 7
CP(C)[C@H]1C=CCC[C@@H]1C1CC1: 0

C3H2BrNS (±1.2 kJ/mol):

Brc1cncs1: 11
Brc1nccs1: 3
Brc1ccsn1: 1
Brc1cscn1: 0

C7H15NO3 (±2 kJ/mol):

CO[C@H](CN(C)C)OC(C)=O: 79
COC[C@H](CCN)OC(C)=O: 57
CC(=O)O[C@H](CO)CN(C)C: 51
CC(=O)O[C@H](CN)CCCO: 15
CC(=O)O[C@H](CCN)CCO: 0